**Torsional energies of CC#CCCN (computed, gas phase, the rest relaxed at each angle, atoms numbered as in the SMILES, hydrogens last, machine-learned potential, ±0.1 kcal/mol)**

C3-C4-C5-N6 angle (degrees): energy (kcal/mol)
-165: 1.1
-150: 2.4
-135: 3.7
-120: 4.1
-105: 3.3
-90: 1.8
-75: 0.4
-60: 0.0
-45: 1.0
-30: 3.0
-15: 5.1
0: 6.2
15: 5.1
30: 3.0
45: 1.0
60: 0.0
75: 0.4
90: 1.8
105: 3.3
120: 4.1
135: 3.7
150: 2.4
165: 1.1
180: 0.7